Effects of one substituent, computed (isolated molecules, 298.15 K, ±0.5 kcal/mol)

Bond dissociation enthalpy:

substituent: molecule | product | bond dissociation enthalpy (kcal/mol)
- isopropyl: CC(C)CC(=O)C(O)CC(=O)O | CC(C)C[C]=O + O=C(O)C[CH]O | 79.2
- H: CC(=O)C(O)CC(=O)O | C[C]=O + O=C(O)C[CH]O | 79.6
- carboxymethyl: O=C(O)CCC(=O)C(O)CC(=O)O | O=[C]CCC(=O)O + O=C(O)C[CH]O | 80.4
- 4-methylphenyl: Cc1ccc(CC(=O)C(O)CC(=O)O)cc1 | Cc1ccc(C[C]=O)cc1 + O=C(O)C[CH]O | 80.5
- 2-furyl: O=C(O)CC(O)C(=O)Cc1ccco1 | O=C(O)C[CH]O + O=[C]Cc1ccco1 | 81.3
- carboxy: O=C(O)CC(=O)C(O)CC(=O)O | O=[C]CC(=O)O + O=C(O)C[CH]O | 82.2

- dimethylamino: CN(C)c1cnccc1C=O | CN(C)c1[c]nccc1C=O + [H] | 105.4
- amino: Nc1cnccc1C=O | Nc1[c]nccc1C=O + [H] | 106.1
- cyclopropyl: O=Cc1ccncc1C1CC1 | O=Cc1ccn[c]c1C1CC1 + [H] | 106.1
- benzyl: O=Cc1ccncc1Cc1ccccc1 | O=Cc1ccn[c]c1Cc1ccccc1 + [H] | 107.5
- H: O=Cc1ccncc1 | O=Cc1c[c]ncc1 + [H] | 107.6
- methyl: Cc1cnccc1C=O | Cc1[c]nccc1C=O + [H] | 107.7
- mercapto: O=Cc1ccncc1S | O=Cc1ccn[c]c1S + [H] | 107.8
- hydroxymethyl: O=Cc1ccncc1CO | O=Cc1ccn[c]c1CO + [H] | 108.1
- carboxy: O=Cc1ccncc1C(=O)O | O=Cc1ccn[c]c1C(=O)O + [H] | 108.4
- trifluoromethyl: O=Cc1ccncc1C(F)(F)F | O=Cc1ccn[c]c1C(F)(F)F + [H] | 108.5
- bromo: O=Cc1ccncc1Br | O=Cc1ccn[c]c1Br + [H] | 108.7
- chloro: O=Cc1ccncc1Cl | O=Cc1ccn[c]c1Cl + [H] | 108.7

Deprotonation enthalpy:

substituent: molecule | product | deprotonation enthalpy (kcal/mol)
- 4-cyanophenyl: N#Cc1ccc(-c2cc(C(F)(F)F)[nH]n2)cc1 | N#Cc1ccc(-c2cc(C(F)(F)F)[n-]n2)cc1 | 324.8
- formyl: O=Cc1cc(C(F)(F)F)[nH]n1 | O=Cc1cc(C(F)(F)F)[n-]n1 | 325.0
- methoxycarbonyl: COC(=O)c1cc(C(F)(F)F)[nH]n1 | COC(=O)c1cc(C(F)(F)F)[n-]n1 | 329.2
- ethynyl: C#Cc1cc(C(F)(F)F)[nH]n1 | C#Cc1cc(C(F)(F)F)[n-]n1 | 331.3
- 4-fluorophenyl: Fc1ccc(-c2cc(C(F)(F)F)[nH]n2)cc1 | Fc1ccc(-c2cc(C(F)(F)F)[n-]n2)cc1 | 331.5
- hydroxymethyl: OCc1cc(C(F)(F)F)[nH]n1 | OCc1cc(C(F)(F)F)[n-]n1 | 332.0
- fluoro: Fc1cc(C(F)(F)F)[nH]n1 | Fc1cc(C(F)(F)F)[n-]n1 | 332.5
- acetamido: CC(=O)Nc1cc(C(F)(F)F)[nH]n1 | CC(=O)Nc1cc(C(F)(F)F)[n-]n1 | 332.8
- mercapto: FC(F)(F)c1cc(S)n[nH]1 | FC(F)(F)c1cc(S)n[n-]1 | 333.1
- vinyl: C=Cc1cc(C(F)(F)F)[nH]n1 | C=Cc1cc(C(F)(F)F)[n-]n1 | 335.6
- hydroxy: Oc1cc(C(F)(F)F)[nH]n1 | Oc1cc(C(F)(F)F)[n-]n1 | 337.3
- H: FC(F)(F)c1ccn[nH]1 | FC(F)(F)c1ccn[n-]1 | 339.0